Enthalpies of homolysis (computed, isolated molecules, 298.15 K, ±0.5 kcal/mol)

C=CC(C#N)OC(C)=N:

bond	radicals formed	enthalpy of homolysis (kcal/mol)
C-H	[CH]=CC(C#N)OC(C)=N + [H]	112.3
C-H	C=[C]C(C#N)OC(C)=N + [H]	111.0
N-H	C=CC(C#N)OC(C)=[N] + [H]	99.7
C-O	C=CC([O])C#N + C[C]=N	99.6
C-C	C=C[CH]OC(C)=N + [C]#N	99.6
C-H	[CH2]C(=N)OC(C#N)C=C + [H]	96.7
C-C	C=CC(C#N)O[C]=N + [CH3]	96.6
C-C	[CH]=C + CC(=N)O[CH]C#N	90.6
C-H	C=C[C](C#N)OC(C)=N + [H]	81.0
C-O	C=C[CH]C#N + CC(=N)[O]	57.1

C=CC(CC#N)OC(C)=N:

bond	radicals formed	enthalpy of homolysis (kcal/mol)
C-C	[CH2]C(C=C)OC(C)=N + [C]#N	122.2
C-H	[CH]=CC(CC#N)OC(C)=N + [H]	111.4
C-H	C=[C]C(CC#N)OC(C)=N + [H]	110.2
C-C	[CH]=C + CC(=N)O[CH]CC#N	100.4
C-O	C=CC([O])CC#N + C[C]=N	100.2
N-H	C=CC(CC#N)OC(C)=[N] + [H]	99.1
C-H	[CH2]C(=N)OC(C=C)CC#N + [H]	96.9
C-C	C=CC(CC#N)O[C]=N + [CH3]	96.5
C-H	C=CC([CH]C#N)OC(C)=N + [H]	94.6
C-H	C=C[C](CC#N)OC(C)=N + [H]	85.7
C-C	C=C[CH]OC(C)=N + [CH2]C#N	67.8
C-O	C=C[CH]CC#N + CC(=N)[O]	67.5

C=CC(CC(C)=O)OC(C)=N:

bond	radicals formed	enthalpy of homolysis (kcal/mol)
C-H	[CH]=CC(CC(C)=O)OC(C)=N + [H]	111.4
C-H	C=[C]C(CC(C)=O)OC(C)=N + [H]	109.5
C-C	[CH]=C + CC(=N)O[CH]CC(C)=O	99.2
N-H	C=CC(CC(C)=O)OC(C)=[N] + [H]	98.3
C-O	C=CC([O])CC(C)=O + C[C]=N	97.9
C-H	[CH2]C(=N)OC(C=C)CC(C)=O + [H]	96.9
C-H	[CH2]C(=O)CC(C=C)OC(C)=N + [H]	96.1
C-C	C=CC(CC(C)=O)O[C]=N + [CH3]	94.7
C-H	C=CC([CH]C(C)=O)OC(C)=N + [H]	93.2
C-C	C=CC(C[C]=O)OC(C)=N + [CH3]	84.7
C-C	[CH2]C(C=C)OC(C)=N + C[C]=O	84.4
C-H	C=C[C](CC(C)=O)OC(C)=N + [H]	84.4
C-C	C=C[CH]OC(C)=N + [CH2]C(C)=O	68.1
C-O	C=C[CH]CC(C)=O + CC(=N)[O]	66.0

C=CC(CCl)OC(C)=N:

bond	radicals formed	enthalpy of homolysis (kcal/mol)
C-H	[CH]=CC(CCl)OC(C)=N + [H]	111.3
C-H	C=[C]C(CCl)OC(C)=N + [H]	110.0
C-O	C=CC([O])CCl + C[C]=N	99.5
N-H	C=CC(CCl)OC(C)=[N] + [H]	98.7
C-H	C=CC([CH]Cl)OC(C)=N + [H]	98.1
C-C	[CH]=C + CC(=N)O[CH]CCl	96.7
C-H	[CH2]C(=N)OC(C=C)CCl + [H]	96.5
C-C	C=CC(CCl)O[C]=N + [CH3]	95.7
C-Cl	[CH2]C(C=C)OC(C)=N + [Cl]	85.2
C-H	C=C[C](CCl)OC(C)=N + [H]	84.4
C-C	C=C[CH]OC(C)=N + [CH2]Cl	72.2
C-O	C=C[CH]CCl + CC(=N)[O]	66.0

C=CC(CN)OC(C)=N:

bond	radicals formed	enthalpy of homolysis (kcal/mol)
C-H	[CH]=CC(CN)OC(C)=N + [H]	111.8
C-H	C=[C]C(CN)OC(C)=N + [H]	109.2
N-H	C=CC(C[NH])OC(C)=N + [H]	100.5
C-C	[CH]=C + CC(=N)O[CH]CN	100.1
N-H	C=CC(CN)OC(C)=[N] + [H]	98.3
C-O	C=CC([O])CN + C[C]=N	97.4
C-H	[CH2]C(=N)OC(C=C)CN + [H]	96.2
C-C	C=CC(CN)O[C]=N + [CH3]	94.6
C-H	C=CC([CH]N)OC(C)=N + [H]	90.6
C-N	[CH2]C(C=C)OC(C)=N + [NH2]	87.6
C-H	C=C[C](CN)OC(C)=N + [H]	85.3
C-O	C=C[CH]CN + CC(=N)[O]	67.6
C-C	C=C[CH]OC(C)=N + [CH2]N	67.5

C=CC(CO)OC(C)=N:

bond	radicals formed	enthalpy of homolysis (kcal/mol)
C-H	[CH]=CC(CO)OC(C)=N + [H]	111.9
C-H	C=[C]C(CO)OC(C)=N + [H]	109.6
O-H	C=CC(C[O])OC(C)=N + [H]	107.0
C-C	[CH]=C + CC(=N)O[CH]CO	100.3
N-H	C=CC(CO)OC(C)=[N] + [H]	100.1
C-O	C=CC([O])CO + C[C]=N	98.6
C-H	[CH2]C(=N)OC(C=C)CO + [H]	97.1
C-O	[CH2]C(C=C)OC(C)=N + [OH]	97.1
C-C	C=CC(CO)O[C]=N + [CH3]	96.5
C-H	C=CC([CH]O)OC(C)=N + [H]	91.1
C-H	C=C[C](CO)OC(C)=N + [H]	83.9
C-C	C=C[CH]OC(C)=N + [CH2]O	72.7
C-O	C=C[CH]CO + CC(=N)[O]	69.0

C=CC(COC)OC(C)=N:

bond	radicals formed	enthalpy of homolysis (kcal/mol)
C-H	[CH]=CC(COC)OC(C)=N + [H]	111.7
C-H	C=[C]C(COC)OC(C)=N + [H]	109.4
C-C	[CH]=C + COC[CH]OC(C)=N	98.7
N-H	C=CC(COC)OC(C)=[N] + [H]	98.3
C-O	C=CC([O])COC + C[C]=N	96.9
C-H	[CH2]C(=N)OC(C=C)COC + [H]	96.6
C-H	[CH2]OCC(C=C)OC(C)=N + [H]	96.3
C-C	C=CC(COC)O[C]=N + [CH3]	95.1
C-H	C=CC([CH]OC)OC(C)=N + [H]	94.8
C-O	[CH2]C(C=C)OC(C)=N + C[O]	85.9
C-H	C=C[C](COC)OC(C)=N + [H]	85.1
C-O	C=CC(C[O])OC(C)=N + [CH3]	82.9
C-C	C=C[CH]OC(C)=N + [CH2]OC	69.9
C-O	C=C[CH]COC + CC(=N)[O]	66.0

C=CC(Cc1ccccc1)OC(C)=N:

bond	radicals formed	enthalpy of homolysis (kcal/mol)
C-H	C=CC(Cc1cc[c]cc1)OC(C)=N + [H]	112.8
C-H	C=CC(Cc1[c]cccc1)OC(C)=N + [H]	112.7
C-H	C=CC(Cc1c[c]ccc1)OC(C)=N + [H]	112.5
C-H	[CH]=CC(Cc1ccccc1)OC(C)=N + [H]	111.7
C-H	C=[C]C(Cc1ccccc1)OC(C)=N + [H]	109.7
C-C	[CH2]C(C=C)OC(C)=N + [c]1ccccc1	104.8
C-C	[CH]=C + CC(=N)O[CH]Cc1ccccc1	100.0
C-O	C=CC([O])Cc1ccccc1 + C[C]=N	98.8
N-H	C=CC(Cc1ccccc1)OC(C)=[N] + [H]	98.3
C-H	[CH2]C(=N)OC(C=C)Cc1ccccc1 + [H]	96.3
C-C	C=CC(Cc1ccccc1)O[C]=N + [CH3]	94.9
C-H	C=CC([CH]c1ccccc1)OC(C)=N + [H]	90.2
C-H	C=C[C](Cc1ccccc1)OC(C)=N + [H]	84.7
C-O	C=C[CH]Cc1ccccc1 + CC(=N)[O]	67.2
C-C	C=C[CH]OC(C)=N + [CH2]c1ccccc1	62.8